Conformers, calculated (gas phase, atoms numbered as in the SMILES, hydrogens last, machine-learned potential, ±0.4 kJ/mol)

**c1ccc(CC[C@@]23CNC[C@@H]2NCN3)cc1**

conformer  shape                                                relative energy (kJ/mol)
1          C3-C4-C5-C6 112°; C4-C5-C6-C7 -67°; C5-C6-C7-C8 70°  0.00
2          C3-C4-C5-C6 88°; C4-C5-C6-C7 179°; C5-C6-C7-C8 174°  1.10
3          C3-C4-C5-C6 -109°; C4-C5-C6-C7 67°; C5-C6-C7-C8 56°  3.61
4          C3-C4-C5-C6 90°; C4-C5-C6-C7 -178°; C5-C6-C7-C8 63°  4.77
5          C3-C4-C5-C6 112°; C4-C5-C6-C7 -59°; C5-C6-C7-C8 79°  4.88

**c1ccc(CC[C@@]23CNC[C@H]2NCN3)cc1**

conformer  shape                                                relative energy (kJ/mol)
1          C3-C4-C5-C6 102°; C4-C5-C6-C7 -64°; C5-C6-C7-C8 91°  0.00
2          C3-C4-C5-C6 81°; C4-C5-C6-C7 174°; C5-C6-C7-C8 73°   3.21
3          C3-C4-C5-C6 -111°; C4-C5-C6-C7 65°; C5-C6-C7-C8 69°  3.51
4          C3-C4-C5-C6 84°; C4-C5-C6-C7 -178°; C5-C6-C7-C8 82°  3.89
5          C3-C4-C5-C6 107°; C4-C5-C6-C7 -62°; C5-C6-C7-C8 91°  6.13

**c1ccc(CC[C@@H]2C[C@@H]3CC[C@@]34SCCC[C@@H]4S2)nc1**

conformer  shape                                                  relative energy (kJ/mol)
1          C3-C4-C5-C6 -79°; C4-C5-C6-C7 -55°; C5-C6-C7-C8 -62°   0.00
2          C3-C4-C5-C6 106°; C4-C5-C6-C7 175°; C5-C6-C7-C8 -175°  0.22
3          C3-C4-C5-C6 120°; C4-C5-C6-C7 -54°; C5-C6-C7-C8 -62°   1.21
4          C3-C4-C5-C6 121°; C4-C5-C6-C7 -65°; C5-C6-C7-C8 74°    1.58
5          C3-C4-C5-C6 100°; C4-C5-C6-C7 179°; C5-C6-C7-C8 -72°   3.76

**c1ccc(CC[C@@H]2C[C@@H]3CC[C@@]34SCCC[C@H]4S2)nc1**

conformer  shape                                                 relative energy (kJ/mol)
1          C3-C4-C5-C6 115°; C4-C5-C6-C7 -55°; C5-C6-C7-C8 -66°  0.00
2          C3-C4-C5-C6 120°; C4-C5-C6-C7 -61°; C5-C6-C7-C8 71°   0.94
3          C3-C4-C5-C6 -107°; C4-C5-C6-C7 178°; C5-C6-C7-C8 52°  1.02
4          C3-C4-C5-C6 98°; C4-C5-C6-C7 179°; C5-C6-C7-C8 -74°   1.29
5          C3-C4-C5-C6 108°; C4-C5-C6-C7 177°; C5-C6-C7-C8 53°   3.55

**c1ccc(CC[C@@H]2C[C@@H]3CC[C@]34SCCC[C@@H]4S2)nc1**

conformer  shape                                                                                                                                                                                                                       relative energy (kJ/mol)
1          C3-C4-C5-C6 -110°; C4-C5-C6-C7 58°; C5-C6-C7-C8 -174°; C6 on C7 equatorial; C10 on C9 equatorial; C11 on C12 equatorial; S13 on C12 axial; C16 on C17 equatorial; C11 on C12 axial; C9 on C12 equatorial; S18 on C17 axial  0.00
2          C3-C4-C5-C6 121°; C4-C5-C6-C7 -67°; C5-C6-C7-C8 71°; C6 on C7 equatorial; C10 on C9 equatorial; C11 on C12 equatorial; S13 on C12 axial; C16 on C17 equatorial; C11 on C12 axial; C9 on C12 equatorial; S18 on C17 axial    3.91
3          C3-C4-C5-C6 98°; C4-C5-C6-C7 172°; C5-C6-C7-C8 -174°; C6 on C7 equatorial; C10 on C9 equatorial; C11 on C12 equatorial; S13 on C12 axial; C16 on C17 equatorial; C11 on C12 axial; C9 on C12 equatorial; S18 on C17 axial   5.01
4          C3-C4-C5-C6 122°; C4-C5-C6-C7 -58°; C5-C6-C7-C8 -60°; C6 on C7 equatorial; C10 on C9 equatorial; C11 on C12 equatorial; S13 on C12 axial; C16 on C17 equatorial; C11 on C12 axial; C9 on C12 equatorial; S18 on C17 axial   5.20

**c1ccc(CC[C@@H]2C[C@@H]3CCCC[C@@H]3CS2)cc1**

conformer  shape                                                 relative energy (kJ/mol)
1          C3-C4-C5-C6 77°; C4-C5-C6-C7 61°; C5-C6-C7-C8 -179°   0.00
2          C3-C4-C5-C6 77°; C4-C5-C6-C7 60°; C5-C6-C7-C8 -178°   0.06
3          C3-C4-C5-C6 -68°; C4-C5-C6-C7 -55°; C5-C6-C7-C8 -67°  4.49
4          C3-C4-C5-C6 77°; C4-C5-C6-C7 58°; C5-C6-C7-C8 -174°   5.04
5          C3-C4-C5-C6 -81°; C4-C5-C6-C7 175°; C5-C6-C7-C8 53°   7.67